## Calculated electron affinities of radicals (gas phase, 298.15 K, ±2 kJ/mol)

| radical | anion | electron affinity (kJ/mol) |
| --- | --- | --- |
| C=CCS(=O)(=O)N[CH]C(=O)OC | C=CCS(=O)(=O)N[CH-]C(=O)OC | 206 |
| C=C[CH]S(=O)(=O)NCC(=O)OC | C=C[CH-]S(=O)(=O)NCC(=O)OC | 209 |
| C=CCS(=O)(=O)[N]CC(=O)OC | C=CCS(=O)(=O)[N-]CC(=O)OC | 316 |